Calculated forces (±0.009 eV/Å), one bond to hydrogen stretched or pressed. Atoms in the order of the SMILES, hydrogens last

| molecule | bond | relaxed length (Å) | length (Å) | force on H, away from its neighbour (eV/Å) | energy above the relaxed shape (eV) |
| --- | --- | --- | --- | --- | --- |
| O=P(O)(O)O/C=C/C1CCC1 | C10–H19 | 1.086 | 1.304 | -3.941 | 0.527 |
| C=CCCBc1ccccc1 | C4–H17 | 1.092 | 0.961 | 6.279 | 0.362 |
| N#CC/C=C/C1CC1 | C5–H12 | 1.086 | 1.196 | -2.733 | 0.166 |
| N#CCC1=CCC[C@H]1CCO | C3–H13 | 1.090 | 1.417 | -4.463 | 0.990 |
| C=C(CCO)CO/C=C/B(O)O | C3–H16 | 1.090 | 1.418 | -4.413 | 0.982 |
| N[C@@H]1C=C[C@H](B(O)O)C=C1 | C9–H19 | 1.083 | 1.191 | -2.741 | 0.164 |